**Calculated geometry (gas phase, Å, at the energy minimum)**

27
C9H17N
H 0.128 1.219 -1.691
H -2.454 -1.970 1.022
H -0.467 -0.887 1.978
H 2.180 -0.892 1.628
C 0.061 0.047 0.114
C -1.488 2.643 0.069
C 1.791 -1.635 0.928
H -2.625 0.956 -0.430
C -0.605 0.641 -1.131
C 1.164 -0.951 -0.284
H 3.066 -0.979 -1.317
N -1.727 -1.631 0.407
H -2.170 1.967 -1.783
H 2.694 0.556 -0.533
C 2.264 -0.274 -1.098
H -1.676 0.210 1.361
H -0.949 4.329 1.487
H -0.949 -0.171 -1.774
H 2.623 -2.267 0.618
H 1.084 -2.264 1.468
C -1.807 1.546 -0.844
H -1.126 -2.423 0.215
C -1.196 3.536 0.826
H 0.709 -1.722 -0.917
C -0.969 -0.564 1.062
H 0.543 0.861 0.666
H 1.900 0.117 -2.046
SMILES: C#CCC[C@@H](CN)C(C)C